Computed enthalpies of isomers (isolated molecules, 298.15 K):

C9H11N3O (±2 kJ/mol):

{"isomer": "NC(=O)N1C[C@H](N)c2ccccc21", "delta_h_relative_to_the_lowest_isomer_listed_kj_per_mol": 0.0}
{"isomer": "NC(=O)N1C[C@H]1c1ccc(N)cc1", "delta_h_relative_to_the_lowest_isomer_listed_kj_per_mol": 93.9}
{"isomer": "CC(=O)Nc1cnc(C2CC2)nc1", "delta_h_relative_to_the_lowest_isomer_listed_kj_per_mol": 120.3}
{"isomer": "N#C[C@](N)(CO)Cc1ccncc1", "delta_h_relative_to_the_lowest_isomer_listed_kj_per_mol": 123.1}
{"isomer": "O=C(NC1CCC1)c1ccnnc1", "delta_h_relative_to_the_lowest_isomer_listed_kj_per_mol": 229.5}

C8H16N2O (±0.9 kJ/mol):

{"isomer": "CCO[C@]12NCC[C@H]1[C@@H]2CN", "delta_h_relative_to_the_lowest_isomer_listed_kj_per_mol": 0.0}
{"isomer": "CCO[C@]12NCC[C@H]1[C@H]2CN", "delta_h_relative_to_the_lowest_isomer_listed_kj_per_mol": 4.2}

C10H12N4O4S (±1.2 kJ/mol):

{"isomer": "C[C@H]1CS[C@](C(=O)NCc2ccncn2)([N+](=O)[O-])O1", "delta_h_relative_to_the_lowest_isomer_listed_kj_per_mol": 0.0}
{"isomer": "C[C@H]1CS[C@@](C(=O)NCc2ccncn2)([N+](=O)[O-])O1", "delta_h_relative_to_the_lowest_isomer_listed_kj_per_mol": 4.4}

C4H8N2O3 (±0.8 kJ/mol):

{"isomer": "COC(=O)C/C(N)=N/O", "delta_h_relative_to_the_lowest_isomer_listed_kj_per_mol": 0.0}
{"isomer": "COC(=O)C/C(N)=N\\O", "delta_h_relative_to_the_lowest_isomer_listed_kj_per_mol": 18.3}